Electron affinities of radicals (computed, isolated molecules, 298.15 K, ±1.9 kJ/mol)

radical,anion,electron affinity (kJ/mol)
[NH]c1ncccc1Br,[NH-]c1ncccc1Br,227
COC(=O)[N]C(N)=S,COC(=O)[N-]C(N)=S,297
COC(=O)NC([NH])=S,COC(=O)NC([NH-])=S,282
O=C([CH]F)OO[N+](=O)[O-],O=C([CH-]F)OO[N+](=O)[O-],247
[O]C(=O)CON=O,O=NOCC(=O)[O-],383